Conformers of CS[C@H]1CC[C@H]([N+](=O)[O-])C1=O (computed, isolated molecules, atoms numbered as in the SMILES, hydrogens last, ±0.1 kcal/mol)

conformer	shape	relative energy (kcal/mol)
1	C1-S2-C3-C4 -180°; C5-C6-N7-O8 131°	0.00
2	C1-S2-C3-C4 176°; C5-C6-N7-O8 -40°	1.90
3	C1-S2-C3-C4 -72°; C5-C6-N7-O8 128°	3.26
4	C1-S2-C3-C4 69°; C5-C6-N7-O8 113°	3.73
5	C1-S2-C3-C4 -61°; C5-C6-N7-O8 -79°	4.57